Calculated positions (bohr) and forces (hartree/bohr, ±0.00018), a distorted molecule. Atoms in the order of the SMILES, hydrogens last

CP(C)[C@](O)(C#N)CS

Energy above the relaxed shape: 0.2215 hartree

19
positions, forces
C 3.584 2.537 1.117 0.0395 -0.0091 -0.0732
P 1.135 0.523 1.673 -0.1173 -0.0270 0.0753
C -1.651 2.855 1.199 0.0119 0.0158 0.1215
C -0.003 -1.333 -1.069 0.0548 -0.0405 0.0034
O 2.352 -2.936 -1.415 -0.0435 -0.0183 0.0187
C 0.199 0.541 -2.928 -0.0744 0.0629 -0.2192
N -0.436 1.527 -5.074 0.0536 -0.0568 0.1577
C -2.576 -3.064 -1.200 0.0789 0.1894 0.3355
S -2.241 -5.665 1.654 -0.0027 0.0371 -0.0295
H 5.077 1.190 0.332 -0.0007 0.0229 0.0284
H 3.891 3.776 2.763 0.0051 -0.0079 -0.0151
H 3.022 3.324 -0.729 0.0095 0.0271 0.0111
H -3.546 2.230 1.631 -0.0047 -0.0166 -0.0159
H -1.715 4.385 2.952 0.0157 -0.0330 -0.0384
H -1.426 3.980 -0.343 0.0003 0.0265 -0.0500
H 1.778 -4.324 -0.254 0.0206 0.0126 -0.0160
H -2.522 -3.995 -2.488 -0.0036 -0.1898 -0.2857
H -3.868 -1.732 -0.579 -0.0429 0.0098 -0.0043
H -1.936 -3.856 3.438 -0.0001 -0.0052 -0.0044